# Computed vibrations (isolated molecules, harmonic)

## COC(=O)[C@H]1[C@H]2CN[C@H](SCS)[C@H](Br)[C@]2(N)[C@@H](Cl)C[C@@]1(F)C#N, C13H18BrClFN3O2S2

Harmonic vibrations (cm^-1): 24, 35, 37, 56, 62, 88, 95, 106, 108, 124, 132, 156, 161, 166, 173, 189, 205, 234, 243, 249, 267, 279, 297, 309, 323, 334, 348, 356, 363, 378, 402, 424, 455, 476, 541, 571, 583, 596, 612, 649, 659, 694, 741, 747, 768, 774, 785, 803, 843, 858, 867, 888, 913, 938, 959, 970, 994, 1008, 1037, 1044, 1052, 1072, 1098, 1111, 1141, 1149, 1158, 1183, 1186, 1194, 1199, 1216, 1220, 1245, 1250, 1254, 1264, 1270, 1288, 1290, 1317, 1330, 1341, 1371, 1373, 1389, 1400, 1410, 1425, 1440, 1481, 1484, 1485, 1497, 1498, 1506, 1676, 1780, 2295, 2704, 3044, 3052, 3066, 3072, 3078, 3081, 3082, 3102, 3112, 3125, 3140, 3146, 3159, 3192, 3489, 3491, 3574
Zero-point energy: 196.6 kcal/mol
Entropy at 298.15 K (vibrations below 60 cm^-1 counted as 60): 693.0 J/(mol K)
Rotational constants (GHz): 0.241, 0.133, 0.105

## COC(=O)[C@H]1[C@H]2CNCC[C@H]2N[C@H]1S(=O)(=O)N[C@H]1CN[C@@H](O)C1, C13H24N4O5S

Harmonic vibrations (cm^-1): 33, 40, 58, 60, 79, 104, 109, 130, 142, 152, 162, 171, 180, 195, 226, 239, 247, 278, 300, 312, 335, 365, 370, 403, 425, 428, 440, 456, 483, 489, 510, 534, 579, 595, 629, 646, 668, 728, 737, 772, 793, 820, 829, 835, 850, 860, 884, 891, 896, 915, 934, 941, 954, 970, 999, 1010, 1014, 1027, 1030, 1042, 1050, 1084, 1100, 1107, 1111, 1116, 1144, 1153, 1169, 1183, 1184, 1191, 1210, 1217, 1222, 1238, 1259, 1264, 1266, 1273, 1273, 1279, 1306, 1318, 1333, 1338, 1348, 1362, 1366, 1376, 1379, 1383, 1386, 1398, 1405, 1410, 1427, 1440, 1452, 1468, 1481, 1488, 1489, 1490, 1494, 1497, 1502, 1506, 1525, 1546, 1775, 3006, 3018, 3023, 3032, 3040, 3047, 3054, 3068, 3068, 3076, 3087, 3088, 3095, 3102, 3106, 3111, 3128, 3154, 3186, 3455, 3480, 3522, 3586, 3590
Zero-point energy: 251.9 kcal/mol
Entropy at 298.15 K (vibrations below 60 cm^-1 counted as 60): 632.9 J/(mol K)
Rotational constants (GHz): 0.386, 0.206, 0.156

## COC(=O)[C@H]1[C@H]2CNCC[C@@H]2N[C@@H]1S(=O)(=O)N[C@H]1CN[C@H](O)C1, C13H24N4O5S

Harmonic vibrations (cm^-1): 20, 30, 34, 47, 54, 64, 75, 102, 103, 152, 158, 179, 184, 199, 207, 210, 262, 276, 294, 303, 318, 337, 353, 364, 405, 436, 449, 459, 470, 501, 512, 535, 562, 576, 601, 636, 649, 676, 718, 752, 771, 805, 819, 838, 854, 860, 884, 899, 900, 922, 932, 945, 960, 974, 985, 995, 999, 1027, 1037, 1039, 1071, 1091, 1100, 1109, 1121, 1127, 1135, 1150, 1161, 1185, 1186, 1190, 1191, 1203, 1212, 1217, 1230, 1232, 1258, 1261, 1264, 1279, 1289, 1290, 1312, 1326, 1328, 1332, 1335, 1366, 1373, 1385, 1389, 1392, 1398, 1406, 1408, 1422, 1457, 1470, 1480, 1485, 1485, 1487, 1493, 1496, 1499, 1504, 1507, 1521, 1782, 3000, 3011, 3016, 3020, 3026, 3032, 3066, 3069, 3075, 3085, 3091, 3100, 3101, 3115, 3139, 3141, 3150, 3150, 3183, 3447, 3515, 3555, 3556, 3837
Zero-point energy: 251.0 kcal/mol
Entropy at 298.15 K (vibrations below 60 cm^-1 counted as 60): 653.9 J/(mol K)
Rotational constants (GHz): 0.393, 0.138, 0.120

## COC(=O)[C@H]1[C@H]2NC[C@H](S(C)(=O)=O)[C@H]21, C8H13NO4S

Harmonic vibrations (cm^-1): 33, 46, 77, 102, 138, 146, 167, 196, 201, 221, 262, 279, 316, 366, 371, 381, 468, 503, 536, 602, 694, 726, 761, 792, 801, 828, 837, 864, 931, 942, 967, 974, 986, 1007, 1038, 1057, 1082, 1095, 1125, 1161, 1181, 1185, 1212, 1226, 1238, 1252, 1264, 1295, 1339, 1351, 1370, 1382, 1401, 1444, 1462, 1464, 1477, 1488, 1497, 1503, 1508, 1762, 3050, 3060, 3068, 3100, 3124, 3150, 3167, 3173, 3184, 3188, 3197, 3208, 3550
Zero-point energy: 136.7 kcal/mol
Entropy at 298.15 K (vibrations below 60 cm^-1 counted as 60): 494.2 J/(mol K)
Rotational constants (GHz): 1.246, 0.365, 0.344

## COC(=O)[C@H]1[C@H]2NC[C@@H](S(C)(=O)=O)[C@H]21, C8H13NO4S

Harmonic vibrations (cm^-1): 42, 67, 92, 116, 149, 159, 171, 194, 211, 243, 268, 278, 317, 352, 367, 408, 480, 499, 546, 615, 629, 753, 760, 772, 794, 826, 846, 851, 938, 956, 966, 986, 996, 1008, 1039, 1071, 1073, 1108, 1131, 1178, 1183, 1185, 1214, 1224, 1236, 1245, 1278, 1312, 1328, 1351, 1373, 1381, 1401, 1447, 1462, 1462, 1464, 1486, 1496, 1507, 1531, 1778, 3053, 3060, 3066, 3067, 3102, 3152, 3166, 3173, 3174, 3181, 3185, 3214, 3540
Zero-point energy: 136.9 kcal/mol
Entropy at 298.15 K (vibrations below 60 cm^-1 counted as 60): 486.3 J/(mol K)
Rotational constants (GHz): 0.861, 0.598, 0.456

## COC(=O)[C@H]1[C@H]2NCCCC[C@@]12SCOc1nc(Cl)cc(Cl)n1, C14H17Cl2N3O3S

Harmonic vibrations (cm^-1): 22, 26, 42, 59, 71, 84, 102, 121, 148, 161, 171, 192, 195, 203, 212, 221, 237, 246, 273, 286, 322, 328, 344, 354, 373, 416, 418, 438, 445, 475, 509, 562, 585, 614, 636, 671, 677, 730, 753, 778, 793, 795, 807, 840, 842, 843, 854, 882, 907, 914, 924, 962, 978, 986, 998, 1003, 1053, 1056, 1061, 1105, 1126, 1132, 1132, 1158, 1185, 1194, 1209, 1230, 1242, 1247, 1261, 1282, 1295, 1299, 1307, 1334, 1342, 1366, 1384, 1391, 1398, 1404, 1422, 1425, 1436, 1479, 1483, 1485, 1493, 1494, 1499, 1502, 1507, 1538, 1580, 1610, 1764, 3011, 3023, 3029, 3057, 3060, 3061, 3073, 3078, 3097, 3106, 3135, 3144, 3168, 3174, 3198, 3254, 3525
Zero-point energy: 194.3 kcal/mol
Entropy at 298.15 K (vibrations below 60 cm^-1 counted as 60): 641.5 J/(mol K)
Rotational constants (GHz): 0.345, 0.153, 0.143